Geometry of N[C@@H](F)Sc1nnon1, C2H3FN4OS (computed, gas phase, Å, at the energy minimum)

12
N[C@@H](F)Sc1nnon1
N 2.12 -1.08 1.22
N 1.60 -0.59 -0.88
H -0.96 0.18 -1.29
S -0.53 -0.87 0.85
C 1.15 -0.83 0.41
O 3.23 -1.02 0.44
H -2.62 0.99 0.97
N 2.85 -0.70 -0.85
N -2.47 0.64 0.04
F -0.34 1.59 -0.02
H -2.92 1.24 -0.63
C -1.11 0.46 -0.25

Rotational constants (GHz): 3.568, 0.887, 0.789